## Conformers, calculated (gas phase, atoms numbered as in the SMILES, hydrogens last, ±0.4 kJ/mol)

### CP(C)C1(OC(=O)N2[C@@H]3N[C@@H]3CC[C@@H]2C#N)CCC1

| conformer | shape | relative energy (kJ/mol) |
| --- | --- | --- |
| 1 | C1-P2-C4-O5 -47°; P2-C4-O5-C6 90°; C4-O5-C6-O7 0°; O5-C6-N8-C9 169° | 0.0 |
| 2 | C1-P2-C4-O5 -53°; P2-C4-O5-C6 91°; C4-O5-C6-O7 0°; O5-C6-N8-C9 -10° | 7.2 |
| 3 | C1-P2-C4-O5 173°; P2-C4-O5-C6 176°; C4-O5-C6-O7 1°; O5-C6-N8-C9 -8° | 11.6 |
| 4 | C1-P2-C4-O5 -82°; P2-C4-O5-C6 89°; C4-O5-C6-O7 0°; O5-C6-N8-C9 -9° | 11.7 |
| 5 | C1-P2-C4-O5 -53°; P2-C4-O5-C6 180°; C4-O5-C6-O7 -2°; O5-C6-N8-C9 170° | 12.5 |

### CC[C@@](C)(CS(=O)(=O)Nc1nccc2[nH]c(F)nc12)c1ccco1

| conformer | shape | relative energy (kJ/mol) |
| --- | --- | --- |
| 1 | C1-C2-C3-C4 172°; C2-C3-C5-S6 -56°; C3-C5-S6-O7 -166°; C5-S6-N9-C10 79°; S6-N9-C10-N11 -36° | 0.0 |
| 2 | C1-C2-C3-C4 53°; C2-C3-C5-S6 73°; C3-C5-S6-O7 -175°; C5-S6-N9-C10 101°; S6-N9-C10-N11 132° | 1.3 |
| 3 | C1-C2-C3-C4 65°; C2-C3-C5-S6 -175°; C3-C5-S6-O7 -167°; C5-S6-N9-C10 78°; S6-N9-C10-N11 -37° | 2.8 |
| 4 | C1-C2-C3-C4 67°; C2-C3-C5-S6 -53°; C3-C5-S6-O7 -168°; C5-S6-N9-C10 102°; S6-N9-C10-N11 128° | 5.1 |
| 5 | C1-C2-C3-C4 64°; C2-C3-C5-S6 -178°; C3-C5-S6-O7 -39°; C5-S6-N9-C10 102°; S6-N9-C10-N11 126° | 6.6 |

### CSc1cccc(S(=O)(=O)NCO)c1

| conformer | shape | relative energy (kJ/mol) |
| --- | --- | --- |
| 1 | C1-S2-C3-C4 177°; C6-C7-S8-O9 -174°; C7-S8-N11-C12 89°; S8-N11-C12-O13 73°; N11-C12-O13-H24 -63°; hydrogen bond O13-H···O9 2.16 Å | 0.0 |
| 2 | C1-S2-C3-C4 176°; C6-C7-S8-O9 -166°; C7-S8-N11-C12 90°; S8-N11-C12-O13 72°; N11-C12-O13-H24 -62°; hydrogen bond O13-H···O9 2.15 Å | 0.0 |
| 3 | C1-S2-C3-C4 1°; C6-C7-S8-O9 -166°; C7-S8-N11-C12 91°; S8-N11-C12-O13 73°; N11-C12-O13-H24 -64°; hydrogen bond O13-H···O9 2.17 Å | 1.9 |

### NNc1nonc1COc1ccc(S(N)(=O)=O)cn1

| conformer | shape | relative energy (kJ/mol) |
| --- | --- | --- |
| 1 | H20-N1-N2-C3 -30°; N1-N2-C3-N4 -15°; N6-C7-C8-O9 79°; C7-C8-O9-C10 78°; C8-O9-C10-C11 180°; hydrogen bond N2-H···N19 2.11 Å | 0.0 |
| 2 | H20-N1-N2-C3 85°; N1-N2-C3-N4 -15°; N6-C7-C8-O9 80°; C7-C8-O9-C10 80°; C8-O9-C10-C11 178°; hydrogen bond N2-H···N19 2.10 Å | 0.1 |
| 3 | H20-N1-N2-C3 -31°; N1-N2-C3-N4 -14°; N6-C7-C8-O9 80°; C7-C8-O9-C10 79°; C8-O9-C10-C11 179°; hydrogen bond N2-H···N19 2.10 Å | 0.6 |